Geometry (computed, gas phase, Å, at the energy minimum)

C[C@H](/C=N/O)Oc1c(F)nnnc1N[C@@H](O)C=O, C8H10FN5O4

Rotational constants (GHz): 0.587, 0.364, 0.262

28
C[C@H](/C=N/O)Oc1c(F)nnnc1N[C@@H](O)C=O
C -1.4454 3.2021 1.0503
C -1.2159 2.1273 0.0110
C -2.1248 0.9445 0.2010
N -1.6023 -0.1492 0.5769
O -2.4993 -1.1894 0.7033
O 0.1644 1.7343 0.1381
C 0.6497 0.9127 -0.8242
C 0.7480 1.2113 -2.1643
F 0.2890 2.3704 -2.6166
N 1.2690 0.4107 -3.0765
N 1.7407 -0.7602 -2.7047
N 1.7078 -1.1326 -1.4431
C 1.1911 -0.3368 -0.5033
N 1.2444 -0.7754 0.7929
C 1.1762 -2.1890 1.0510
O -0.0635 -2.7588 0.7054
C 2.2884 -2.9707 0.3616
O 2.0600 -4.0626 -0.0949
H -2.4832 3.5297 1.0237
H -1.2284 2.8090 2.0416
H -0.8013 4.0554 0.8533
H -1.3783 2.5361 -0.9886
H -3.1880 1.0462 -0.0024
H -1.8970 -1.9392 0.8225
H 0.6171 -0.2407 1.3771
H 1.3376 -2.3016 2.1278
H 0.1526 -3.5546 0.1934
H 3.2915 -2.5287 0.3876

C[C@H](/C=N/O)c1cc(P(C)C)c2cnccc2c1, C14H17N2OP

Rotational constants (GHz): 0.519, 0.242, 0.179

35
C[C@H](/C=N/O)c1cc(P(C)C)c2cnccc2c1
C 1.8907 2.5223 -1.3723
C 1.0823 2.2936 -0.0965
C 1.8122 2.7053 1.1449
N 3.0099 3.1291 1.0851
O 3.4815 3.4500 2.3675
C 0.6358 0.8492 -0.0022
C -0.5964 0.4740 -0.5969
C -1.0479 -0.8260 -0.6042
P -2.6311 -1.3249 -1.3844
C -3.6452 -1.5700 0.1337
C -3.3153 0.2907 -1.9132
C -0.2193 -1.8287 -0.0055
C -0.5553 -3.2080 -0.0005
N 0.1696 -4.1538 0.5534
C 1.3231 -3.7766 1.1639
C 1.7686 -2.4831 1.2101
C 0.9991 -1.4604 0.6105
C 1.4118 -0.1060 0.6014
H 2.8032 1.9299 -1.3520
H 1.3024 2.2221 -2.2382
H 2.1679 3.5693 -1.4750
H 0.1764 2.9071 -0.1441
H 1.3063 2.6279 2.1055
H 4.3711 3.7621 2.1890
H -1.1898 1.2578 -1.0493
H -3.2997 -2.4465 0.6787
H -3.5977 -0.7010 0.7903
H -4.6797 -1.7414 -0.1636
H -4.3240 0.1070 -2.2824
H -2.7309 0.7005 -2.7356
H -3.3676 1.0182 -1.1023
H -1.4606 -3.5346 -0.5003
H 1.8931 -4.5756 1.6177
H 2.7033 -2.2398 1.6973
H 2.3519 0.1603 1.0694

C[C@H](/C=N\O)c1cc(P(C)C)c2cnccc2c1, C14H17N2OP

Rotational constants (GHz): 0.491, 0.305, 0.200

35
C[C@H](/C=N\O)c1cc(P(C)C)c2cnccc2c1
C 2.0436 -2.8775 -1.5065
C 1.5799 -2.1167 -0.2704
C 0.7070 -3.0118 0.5673
N 0.7513 -3.2090 1.8266
O 1.7604 -2.4443 2.4432
C 0.8131 -0.8425 -0.5712
C 0.5079 0.0079 0.5275
C -0.1933 1.1801 0.3801
P -0.5734 2.2876 1.7921
C -2.3617 1.8953 1.9972
C 0.0821 1.3242 3.2065
C -0.6049 1.5589 -0.9394
C -1.2826 2.7733 -1.2195
N -1.6914 3.1459 -2.4125
C -1.4413 2.3022 -3.4460
C -0.7755 1.1131 -3.3102
C -0.3274 0.7082 -2.0331
C 0.3872 -0.4994 -1.8264
H 1.1976 -3.2386 -2.0921
H 2.6379 -3.7405 -1.2117
H 2.6552 -2.2423 -2.1453
H 2.4477 -1.8445 0.3299
H -0.0751 -3.5746 0.0689
H 1.7023 -2.7405 3.3541
H 0.8488 -0.3098 1.5033
H -2.7229 2.3819 2.9031
H -2.9309 2.2832 1.1543
H -2.5272 0.8205 2.0743
H -0.3042 0.3049 3.2419
H -0.2154 1.8453 4.1162
H 1.1704 1.2985 3.1771
H -1.4726 3.4718 -0.4122
H -1.7961 2.6308 -4.4133
H -0.5892 0.4867 -4.1723
H 0.5926 -1.1285 -2.6819

C[C@H](/C=N\O)c1cnnc(CCO)n1, C8H12N4O2

Rotational constants (GHz): 1.381, 0.365, 0.343

26
C[C@H](/C=N\O)c1cnnc(CCO)n1
C 0.6001 -2.5372 -1.5432
C 1.4639 -1.3745 -1.0657
C 2.2784 -1.7781 0.1360
N 3.3233 -1.1870 0.5650
O 3.6307 -0.0732 -0.2314
C 0.6198 -0.1754 -0.7083
C 0.8888 1.1018 -1.2208
N 0.1410 2.1465 -0.9187
N -0.8872 1.9662 -0.0846
C -1.1134 0.7509 0.4074
C -2.2675 0.5820 1.3512
C -2.8463 1.8871 1.8727
O -3.4638 2.6533 0.8609
N -0.3944 -0.3494 0.1182
H 0.0283 -2.2557 -2.4257
H -0.1000 -2.8305 -0.7636
H 1.2260 -3.3912 -1.7964
H 2.1580 -1.0690 -1.8492
H 1.9788 -2.6385 0.7209
H 4.4181 0.2724 0.1950
H 1.7241 1.2800 -1.8825
H -3.0482 0.0198 0.8341
H -1.9270 -0.0409 2.1802
H -3.6180 1.6637 2.6067
H -2.0629 2.4630 2.3745
H -2.7503 2.9140 0.2673

C[C@H](/C=N/O)c1csc(NS(=O)(=O)c2cnc3c[nH]cc3c2)c1, C14H14N4O3S2

Rotational constants (GHz): 0.294, 0.198, 0.154

37
C[C@H](/C=N/O)c1csc(NS(=O)(=O)c2cnc3c[nH]cc3c2)c1
C -1.2772 -4.2444 -1.0578
C -1.8768 -2.8665 -0.7684
C -1.6795 -1.9565 -1.9541
N -1.1153 -0.8295 -1.7816
O -0.9829 -0.0984 -2.9529
C -1.3170 -2.2363 0.4770
C -2.0830 -1.6260 1.4249
S -1.1338 -0.8421 2.6222
C 0.3238 -1.3919 1.8795
N 1.5728 -1.0057 2.4007
S 2.6739 -0.2346 1.4334
O 3.0653 -1.1546 0.4205
O 3.6091 0.3284 2.3519
C 1.8007 1.0630 0.6326
C 1.2254 0.8174 -0.6554
N 0.5394 1.7039 -1.3297
C 0.3911 2.9237 -0.7335
C -0.2771 4.0398 -1.2047
N -0.1321 5.0065 -0.2501
C 0.5954 4.5787 0.8158
C 0.9463 3.2613 0.5509
C 1.6765 2.2788 1.2489
C 0.0800 -2.1210 0.7549
H -1.7162 -4.6712 -1.9592
H -1.4632 -4.9239 -0.2281
H -0.2011 -4.1740 -1.2100
H -2.9550 -2.9904 -0.6273
H -2.0116 -2.2793 -2.9396
H -0.5059 0.6881 -2.6278
H -3.1580 -1.5749 1.4730
H 1.5670 -0.6068 3.3282
H 1.3586 -0.1558 -1.1050
H -0.8225 4.2117 -2.1136
H -0.5191 5.9295 -0.3275
H 0.8006 5.2187 1.6539
H 2.1311 2.4628 2.2130
H 0.8705 -2.5288 0.1446

C[C@H](/C=N\O)c1csc(NS(=O)(=O)c2cnc3c[nH]cc3c2)c1, C14H14N4O3S2

Rotational constants (GHz): 0.317, 0.196, 0.155

37
C[C@H](/C=N\O)c1csc(NS(=O)(=O)c2cnc3c[nH]cc3c2)c1
C -2.5652 0.6607 -3.9356
C -1.2551 0.4867 -3.1704
C -0.8702 -0.9716 -3.1182
N 0.2086 -1.4531 -2.6308
O 1.0708 -0.4338 -2.2265
C -1.3491 1.0269 -1.7644
C -0.7316 2.1629 -1.3315
S -0.9326 2.4094 0.3544
C -1.9178 0.9974 0.4841
N -2.3579 0.5330 1.7385
S -1.7569 -0.9140 2.2943
O -2.0417 -0.9033 3.6920
O -2.2447 -1.9313 1.4271
C -0.0193 -0.8225 2.0551
C 0.5230 -1.1942 0.7807
N 1.7899 -1.0967 0.4705
C 2.6106 -0.6312 1.4582
C 3.9793 -0.4326 1.4184
N 4.3366 0.0331 2.6519
C 3.2729 0.1476 3.4915
C 2.1571 -0.2622 2.7737
C 0.7808 -0.3585 3.0631
C -2.0595 0.3671 -0.7166
H -2.4758 0.2688 -4.9486
H -2.8377 1.7126 -3.9923
H -3.3761 0.1297 -3.4358
H -0.4580 1.0327 -3.6786
H -1.5677 -1.7207 -3.4760
H 1.6390 -0.8633 -1.5676
H -0.1381 2.8518 -1.9092
H -2.3787 1.2164 2.4826
H -0.1452 -1.5790 0.0219
H 4.6978 -0.5885 0.6357
H 5.2788 0.2640 2.9099
H 3.3837 0.5017 4.4997
H 0.3631 -0.0921 4.0244
H -2.6127 -0.5538 -0.8255